**Geometry and vibrations of C#C[C@@](N)(O)CC(C)C, C7H13NO (computed, gas phase, Å, at the energy minimum)**

22
C#C[C@@](N)(O)CC(C)C
H 1.7180 2.6143 -1.3206
O -2.1756 -1.5260 -0.4556
C -0.6651 0.2476 -0.5797
H -1.3459 0.9062 -0.0371
H 1.3847 0.1624 -1.1619
C -0.8748 -1.3462 2.6436
H 0.3076 2.1259 -2.2638
C 1.3489 0.9440 0.8188
C -0.8241 -1.2330 1.4451
N 0.1727 -2.0428 -0.5400
H 1.4956 -0.0309 1.2773
C 0.7467 0.8266 -0.5751
H 0.7007 1.5321 1.4718
C 0.7158 2.1915 -1.2549
H 0.0960 2.8883 -0.6871
H -0.8991 -1.4223 3.7024
H 2.3166 1.4440 0.7672
H 0.0598 -2.9762 -0.1670
H -1.0296 0.2040 -1.6095
H -2.4812 -2.2467 0.1012
C -0.8537 -1.1668 -0.0278
H 0.0861 -2.0959 -1.5475

Frequencies (harmonic, cm-1): 52, 104, 165, 174, 195, 240, 264, 269, 312, 334, 339, 410, 421, 442, 472, 577, 626, 658, 665, 750, 844, 849, 894, 932, 973, 980, 1016, 1028, 1106, 1166, 1203, 1214, 1236, 1308, 1323, 1378, 1398, 1407, 1424, 1434, 1481, 1494, 1500, 1511, 1519, 1658, 2173, 3026, 3030, 3034, 3047, 3086, 3096, 3103, 3110, 3133, 3462, 3499, 3592, 3822
Zero-point energy: 120.0 kcal/mol
Entropy at 298.15 K (vibrations below 60 cm^-1 counted as 60): 418.8 J/(mol K)
Rotational constants (GHz): 2.275, 1.151, 0.948